Calculated positions (Å), displacements from the relaxed shape (Å), forces (eV/Å, ±0.009) and work on the way back, half of force times distance (eV), distorted molecules. Atoms in the order of the SMILES, hydrogens last

## COCCC(=O)O[C@H](C)Cc1ccncc1

atom x y z dx dy dz Fx Fy Fz work
C1 -2.765 -2.349 -1.272 -0.009 0.013 0.004 -0.094 -0.200 -0.218 0.001
O2 -2.161 -1.614 -0.243 -0.009 0.003 -0.002 0.427 0.681 -0.291 0.001
C3 -2.145 -2.281 0.975 0.014 0.038 -0.008 -0.371 -1.799 0.118 0.037
C4 -1.381 -1.507 1.987 -0.003 -0.012 0.005 -0.426 0.711 0.232 0.003
C5 0.025 -1.391 1.569 -0.037 0.002 0.025 3.665 -0.628 -1.354 0.085
O6 0.743 -2.331 1.191 0.009 0.007 -0.020 -1.746 1.614 0.896 0.011
O7 0.517 -0.108 1.586 0.016 0.020 0.014 -1.371 -0.768 0.292 0.017
C8 1.858 0.100 1.114 -0.001 0.012 -0.011 -0.658 0.011 -0.474 -0.003
C9 2.319 1.370 1.722 0.019 -0.022 -0.025 -1.109 1.360 1.464 0.044
C10 1.886 0.090 -0.409 -0.028 0.015 -0.006 1.966 -0.412 0.147 0.031
C11 1.127 1.176 -1.039 0.005 0.001 0.013 -0.701 0.781 -0.805 0.007
C12 -0.279 1.040 -1.246 -0.023 -0.032 -0.019 1.529 1.519 -0.185 0.040
C13 -0.958 2.097 -1.826 -0.016 -0.032 -0.012 2.250 1.025 0.074 0.035
N14 -0.355 3.267 -2.237 0.009 0.009 -0.001 -0.007 -0.711 0.144 0.003
C15 0.970 3.385 -2.084 0.012 0.040 -0.015 -0.429 -2.628 1.411 0.066
C16 1.768 2.348 -1.454 0.037 0.002 0.037 -2.955 0.868 -1.100 0.074
H17 -3.799 -2.582 -1.016 0.002 -0.001 0.027 -0.121 0.001 -0.079 0.001
H18 -2.238 -3.279 -1.476 -0.013 0.025 -0.036 0.134 -0.204 0.181 0.007
H19 -2.725 -1.767 -2.190 -0.017 -0.007 -0.011 -0.096 0.198 0.164 0.001
H20 -3.158 -2.483 1.314 0.029 -0.014 -0.015 -0.371 0.240 0.179 0.008
H21 -1.690 -3.279 0.893 -0.004 0.019 0.034 0.132 0.125 -0.299 0.004
H22 -1.435 -1.967 2.967 -0.038 0.020 0.013 0.019 -0.234 0.052 0.002
H23 -1.816 -0.528 2.061 -0.008 -0.027 -0.020 -0.073 0.547 0.167 0.009
H24 2.420 -0.723 1.460 -0.043 0.019 -0.032 0.833 -0.930 0.334 0.032
H25 1.665 2.222 1.447 0.010 0.014 0.021 0.297 -0.524 -0.086 0.003
H26 2.248 1.326 2.832 -0.016 0.001 0.001 0.207 -0.159 -0.712 0.002
H27 3.317 1.640 1.453 -0.005 0.021 0.007 0.707 -0.047 -0.254 0.003
H28 2.974 0.148 -0.706 0.011 -0.011 -0.015 -0.976 0.107 0.311 0.008
H29 1.579 -0.887 -0.738 0.020 0.010 0.006 -0.415 -0.357 -0.171 0.006
H30 -0.787 0.178 -0.909 0.008 -0.010 0.006 -0.478 -0.817 0.191 -0.003
H31 -1.995 2.059 -1.941 0.018 -0.007 0.014 -1.403 0.009 -0.291 0.015
H32 1.426 4.287 -2.400 0.005 0.027 0.017 0.275 0.708 -0.324 -0.007
H33 2.797 2.524 -1.374 -0.004 0.040 0.017 1.356 -0.081 0.289 0.002

Sum of the work: 0.546 eV. Energy above the relaxed shape: 0.548 eV

## NCC[C@H](CC=O)c1ccc(N)cc1

atom x y z dx dy dz Fx Fy Fz work
N1 -3.218 -0.835 0.230 -0.038 -0.164 -0.020 -1.717 4.508 -2.673 0.310
C2 -2.265 -0.894 1.236 -0.059 0.050 -0.074 2.496 -3.119 2.768 0.254
C3 -1.107 -1.864 0.746 0.001 0.003 -0.063 2.016 0.137 3.878 0.121
C4 -0.178 -1.476 -0.330 0.170 -0.156 0.073 -11.908 11.652 -1.926 1.991
C5 0.677 -2.185 -0.967 -0.066 0.123 -0.138 5.195 -10.157 8.597 1.389
C6 1.419 -1.972 -1.970 -0.032 -0.115 0.105 9.702 5.716 -12.603 1.146
O7 2.706 -1.937 -2.236 0.058 -0.068 -0.010 -4.877 -1.060 2.254 0.117
C8 0.251 0.072 -0.223 0.027 0.014 -0.067 -1.715 -1.435 -0.622 0.012
C9 1.188 0.185 0.738 0.021 -0.098 -0.111 2.185 -0.363 3.665 0.163
C10 1.739 1.400 1.063 0.049 -0.146 -0.017 -1.552 4.359 -2.948 0.331
C11 1.327 2.631 0.262 0.043 -0.004 -0.042 -2.214 -8.504 -1.124 0.007
N12 1.597 3.837 0.611 -0.172 -0.081 0.039 5.918 7.972 -0.507 0.842
C13 0.366 2.423 -0.807 0.023 0.001 -0.106 2.077 -1.261 3.771 0.177
C14 -0.287 1.239 -0.931 -0.116 0.089 -0.008 6.954 -1.878 6.422 0.513
H15 -2.778 -0.102 -0.456 0.031 -0.124 -0.070 -1.254 -1.867 0.939 -0.063
H16 -4.054 -0.258 0.567 -0.038 0.006 -0.080 1.305 -1.222 -0.469 0.010
H17 -2.731 -1.359 2.158 0.001 0.080 0.031 0.519 -0.071 -1.036 0.019
H18 -1.758 -0.068 1.693 -0.003 -0.035 -0.025 -0.047 1.492 -0.478 0.020
H19 -1.564 -2.780 0.552 -0.015 0.049 0.018 -0.632 -1.738 -0.470 0.042
H20 -0.343 -2.051 1.629 0.059 0.001 0.007 -1.689 0.187 -0.882 0.053
H21 -1.126 -1.248 -1.312 -0.067 -0.011 -0.082 1.924 -0.569 1.877 0.138
H22 0.320 -3.181 -1.197 0.042 0.096 -0.151 -0.424 -0.993 0.294 0.079
H23 1.558 -2.349 -0.087 0.076 0.109 -0.044 -1.489 -0.545 -1.480 0.054
H24 0.870 -1.520 -2.844 0.079 -0.021 0.044 -0.092 -0.655 0.110 -0.006
H25 1.521 -0.649 1.531 0.013 -0.107 0.068 -0.950 1.376 -2.372 0.160
H26 2.340 1.632 1.886 -0.080 -0.062 0.022 0.984 -0.213 1.144 0.020
H27 2.592 3.899 1.076 -0.084 -0.033 0.068 -2.597 -0.120 -0.687 -0.088
H28 1.795 4.573 -0.296 0.058 0.030 -0.080 -1.176 -2.648 3.057 0.196
H29 0.099 3.288 -1.248 0.083 0.035 0.067 -1.162 2.525 -1.916 0.068
H30 -0.847 1.051 -1.643 0.046 0.044 0.077 -5.780 -1.504 -6.584 0.420

Sum of the work: 8.494 eV. Energy above the relaxed shape: 8.718 eV